# Conformers (calculated, gas phase, atoms numbered as in the SMILES, hydrogens last, machine-learned potential, ±0.1 kcal/mol)

## C#Cc1ccc(C(=O)OC)[nH]1

conformer: shape, ΔE (kcal/mol)
1: C5-C6-C7-O8 -180°; C6-C7-O9-C10 -180°, 0.00
2: C5-C6-C7-O8 0°; C6-C7-O9-C10 180°, 1.07

## O=CN(CC(F)F)C[N+](=O)[O-]

1: O1-C2-N3-C4 6°; C2-N3-C4-C5 -95°; N3-C4-C5-F6 -179°; C2-N3-C8-N9 -95°; N3-C8-N9-O10 6°, 0.00
2: O1-C2-N3-C4 -3°; C2-N3-C4-C5 -99°; N3-C4-C5-F6 -68°; C2-N3-C8-N9 80°; N3-C8-N9-O10 -18°, 0.27
3: O1-C2-N3-C4 -171°; C2-N3-C4-C5 -112°; N3-C4-C5-F6 179°; C2-N3-C8-N9 -84°; N3-C8-N9-O10 -3°, 0.65

## CC(=O)OC1C=C1

1: C1-C2-O4-C5 -179°; C2-O4-C5-C6 -91°, 0.00
2: C1-C2-O4-C5 0°; C2-O4-C5-C6 -90°, 5.86

## CC1(N(C(=O)CBr)[C@H](CN[C@@H]2CCCOC2)c2cnc[nH]2)COC1

1: C1-C2-N3-C4 -91°; C2-N3-C4-O5 -167°; N3-C4-C6-Br7 97°; C2-N3-C8-C9 -125°; N3-C8-C9-N10 56°; hydrogen bond N21-H···O5 1.96 Å, 0.00
2: C1-C2-N3-C4 -85°; C2-N3-C4-O5 -177°; N3-C4-C6-Br7 101°; C2-N3-C8-C9 -123°; N3-C8-C9-N10 162°; N10 on C11 equatorial; hydrogen bond N21-H···N10 2.19 Å, 1.03
3: C1-C2-N3-C4 -80°; C2-N3-C4-O5 -4°; N3-C4-C6-Br7 -112°; C2-N3-C8-C9 -107°; N3-C8-C9-N10 161°; N10 on C11 equatorial, 2.33
4: C1-C2-N3-C4 -82°; C2-N3-C4-O5 -2°; N3-C4-C6-Br7 -111°; C2-N3-C8-C9 -112°; N3-C8-C9-N10 163°; hydrogen bond N21-H···N10 2.17 Å, 4.61
5: C1-C2-N3-C4 -84°; C2-N3-C4-O5 -177°; N3-C4-C6-Br7 103°; C2-N3-C8-C9 -115°; N3-C8-C9-N10 164°; hydrogen bond N21-H···O5 1.96 Å, 4.61

## CC#C/C=N/C(=O)C[S@](C)=O

1: C4-N5-C6-O7 74°; N5-C6-C8-S9 101°; C6-C8-S9-C10 72°, 0.00
2: C4-N5-C6-O7 46°; N5-C6-C8-S9 -89°; C6-C8-S9-C10 -73°, 1.90
3: C4-N5-C6-O7 64°; N5-C6-C8-S9 52°; C6-C8-S9-C10 164°, 1.92
4: C4-N5-C6-O7 -44°; N5-C6-C8-S9 102°; C6-C8-S9-C10 -66°, 2.09

## O=C(Cc1ccoc1)[C@H]1CCCCNC1

1: O1-C2-C3-C4 -101°; C2-C3-C4-C5 61°; O1-C2-C9-C10 -90°, 0.00
2: O1-C2-C3-C4 -107°; C2-C3-C4-C5 -109°; O1-C2-C9-C10 -87°, 0.81
3: O1-C2-C3-C4 -115°; C2-C3-C4-C5 -84°; O1-C2-C9-C10 -54°, 1.45
4: O1-C2-C3-C4 115°; C2-C3-C4-C5 -58°; O1-C2-C9-C10 -11°, 1.79
5: O1-C2-C3-C4 -125°; C2-C3-C4-C5 -95°; O1-C2-C9-C10 -47°, 1.89